Conformers (computed, isolated molecules, atoms numbered as in the SMILES, hydrogens last, machine-learned potential, ±0.1 kcal/mol):

C=C(C)C[C@@H](O)[C@@H](O)F

{"conformer": "1", "shape": "C1-C2-C4-C5 112°; C2-C4-C5-O6 175°; C4-C5-O6-H18 56°; C4-C5-C7-O8 -178°; C5-C7-O8-H20 38°; hydrogen bond O8-H···O6 2.20 Å", "energy_above_the_lowest_kcal_per_mol": 0.00}
{"conformer": "2", "shape": "C1-C2-C4-C5 114°; C2-C4-C5-O6 74°; C4-C5-O6-H18 54°; C4-C5-C7-O8 -176°; C5-C7-O8-H20 37°; hydrogen bond O8-H···O6 2.16 Å", "energy_above_the_lowest_kcal_per_mol": 0.85}
{"conformer": "3", "shape": "C1-C2-C4-C5 -14°; C2-C4-C5-O6 170°; C4-C5-O6-H18 57°; C4-C5-C7-O8 -177°; C5-C7-O8-H20 38°; hydrogen bond O8-H···O6 2.19 Å", "energy_above_the_lowest_kcal_per_mol": 0.93}
{"conformer": "4", "shape": "C1-C2-C4-C5 79°; C2-C4-C5-O6 -53°; C4-C5-O6-H18 50°; C4-C5-C7-O8 179°; C5-C7-O8-H20 40°; hydrogen bond O8-H···O6 2.18 Å", "energy_above_the_lowest_kcal_per_mol": 1.08}
{"conformer": "5", "shape": "C1-C2-C4-C5 13°; C2-C4-C5-O6 65°; C4-C5-O6-H18 -47°; C4-C5-C7-O8 -169°; C5-C7-O8-H20 41°; hydrogen bond O8-H···O6 2.09 Å", "energy_above_the_lowest_kcal_per_mol": 1.12}

C=C(C)C[C@@H](O)[C@H](O)F

{"conformer": "1", "shape": "C1-C2-C4-C5 110°; C2-C4-C5-O6 176°; C4-C5-O6-H18 -172°; C4-C5-C7-O8 -66°; C5-C7-O8-H20 -38°; hydrogen bond O8-H···O6 2.20 Å", "energy_above_the_lowest_kcal_per_mol": 0.00}
{"conformer": "2", "shape": "C1-C2-C4-C5 113°; C2-C4-C5-O6 77°; C4-C5-O6-H18 -174°; C4-C5-C7-O8 -65°; C5-C7-O8-H20 -39°; hydrogen bond O8-H···O6 2.23 Å", "energy_above_the_lowest_kcal_per_mol": 0.70}
{"conformer": "3", "shape": "C1-C2-C4-C5 -12°; C2-C4-C5-O6 171°; C4-C5-O6-H18 -170°; C4-C5-C7-O8 -67°; C5-C7-O8-H20 -38°; hydrogen bond O8-H···O6 2.17 Å", "energy_above_the_lowest_kcal_per_mol": 0.70}
{"conformer": "4", "shape": "C1-C2-C4-C5 15°; C2-C4-C5-O6 62°; C4-C5-O6-H18 -43°; C4-C5-C7-O8 -75°; C5-C7-O8-H20 -40°; hydrogen bond O8-H···O6 2.08 Å", "energy_above_the_lowest_kcal_per_mol": 1.17}
{"conformer": "5", "shape": "C1-C2-C4-C5 81°; C2-C4-C5-O6 -63°; C4-C5-O6-H18 -169°; C4-C5-C7-O8 -71°; C5-C7-O8-H20 -30°; hydrogen bond O8-H···O6 2.18 Å", "energy_above_the_lowest_kcal_per_mol": 2.15}

C=C(C)C[C@@H](O)[C@@H](O)S(C)(=O)=O

{"conformer": "1", "shape": "C1-C2-C4-C5 111°; C2-C4-C5-O6 166°; C4-C5-O6-H21 66°; C4-C5-C7-O8 -178°; C5-C7-O8-H23 32°; hydrogen bond O6-H···O11 2.00 Å; hydrogen bond O8-H···O6 2.11 Å", "energy_above_the_lowest_kcal_per_mol": 0.00}
{"conformer": "2", "shape": "C1-C2-C4-C5 -5°; C2-C4-C5-O6 69°; C4-C5-O6-H21 59°; C4-C5-C7-O8 -173°; C5-C7-O8-H23 30°; hydrogen bond O6-H···O11 2.09 Å; hydrogen bond O8-H···O6 2.04 Å", "energy_above_the_lowest_kcal_per_mol": 0.73}
{"conformer": "3", "shape": "C1-C2-C4-C5 -99°; C2-C4-C5-O6 61°; C4-C5-O6-H21 -44°; C4-C5-C7-O8 55°; C5-C7-O8-H23 161°; hydrogen bond O8-H···O11 2.13 Å", "energy_above_the_lowest_kcal_per_mol": 1.42}
{"conformer": "4", "shape": "C1-C2-C4-C5 108°; C2-C4-C5-O6 168°; C4-C5-O6-H21 -176°; C4-C5-C7-O8 178°; C5-C7-O8-H23 175°; hydrogen bond O8-H···O12 2.23 Å", "energy_above_the_lowest_kcal_per_mol": 2.08}
{"conformer": "5", "shape": "C1-C2-C4-C5 111°; C2-C4-C5-O6 76°; C4-C5-O6-H21 180°; C4-C5-C7-O8 -176°; C5-C7-O8-H23 172°; hydrogen bond O8-H···O12 2.21 Å", "energy_above_the_lowest_kcal_per_mol": 2.93}

C=C(C)C[C@@H](O)[C@H](O)S(C)(=O)=O

{"conformer": "1", "shape": "C1-C2-C4-C5 93°; C2-C4-C5-O6 63°; C4-C5-O6-H21 -173°; C4-C5-C7-O8 -77°; C5-C7-O8-H23 -30°; hydrogen bond O6-H···O12 2.06 Å; hydrogen bond O8-H···O6 2.06 Å", "energy_above_the_lowest_kcal_per_mol": 0.00}
{"conformer": "2", "shape": "C1-C2-C4-C5 -119°; C2-C4-C5-O6 152°; C4-C5-O6-H21 -172°; C4-C5-C7-O8 -77°; C5-C7-O8-H23 -29°; hydrogen bond O6-H···O12 2.07 Å; hydrogen bond O8-H···O6 2.03 Å", "energy_above_the_lowest_kcal_per_mol": 0.93}
{"conformer": "3", "shape": "C1-C2-C4-C5 116°; C2-C4-C5-O6 168°; C4-C5-O6-H21 71°; C4-C5-C7-O8 66°; C5-C7-O8-H23 -59°; hydrogen bond O6-H···O11 2.01 Å", "energy_above_the_lowest_kcal_per_mol": 1.15}
{"conformer": "4", "shape": "C1-C2-C4-C5 -99°; C2-C4-C5-O6 62°; C4-C5-O6-H21 -46°; C4-C5-C7-O8 -171°; C5-C7-O8-H23 33°; hydrogen bond O8-H···O6 2.05 Å", "energy_above_the_lowest_kcal_per_mol": 2.91}
{"conformer": "5", "shape": "C1-C2-C4-C5 84°; C2-C4-C5-O6 -61°; C4-C5-O6-H21 59°; C4-C5-C7-O8 -80°; C5-C7-O8-H23 -170°; hydrogen bond O8-H···O12 2.26 Å", "energy_above_the_lowest_kcal_per_mol": 2.99}

C=C(C)C[C@@H](O)[C@H](O)c1ccc([N+](=O)[O-])cc1

{"conformer": "1", "shape": "C1-C2-C4-C5 -101°; C2-C4-C5-O6 57°; C4-C5-O6-H26 -36°; C4-C5-C7-O8 -68°; C5-C7-O8-H28 -39°; hydrogen bond O8-H···O6 2.11 Å", "energy_above_the_lowest_kcal_per_mol": 0.00}
{"conformer": "2", "shape": "C1-C2-C4-C5 17°; C2-C4-C5-O6 62°; C4-C5-O6-H26 -52°; C4-C5-C7-O8 -176°; C5-C7-O8-H28 44°; hydrogen bond O8-H···O6 2.12 Å", "energy_above_the_lowest_kcal_per_mol": 0.09}
{"conformer": "3", "shape": "C1-C2-C4-C5 -120°; C2-C4-C5-O6 -69°; C4-C5-O6-H26 173°; C4-C5-C7-O8 -176°; C5-C7-O8-H28 175°; hydrogen bond O6-H···O8 2.15 Å", "energy_above_the_lowest_kcal_per_mol": 0.71}
{"conformer": "4", "shape": "C1-C2-C4-C5 -100°; C2-C4-C5-O6 63°; C4-C5-O6-H26 -39°; C4-C5-C7-O8 69°; C5-C7-O8-H28 66°", "energy_above_the_lowest_kcal_per_mol": 1.22}

C=C[C@@H](O)[C@@H](C)O

{"conformer": "1", "shape": "C1-C2-C3-O4 120°; C2-C3-O4-H12 -60°; C2-C3-C5-C6 65°; C3-C5-O7-H17 47°; hydrogen bond O7-H···O4 2.16 Å", "energy_above_the_lowest_kcal_per_mol": 0.00}
{"conformer": "2", "shape": "C1-C2-C3-O4 -6°; C2-C3-O4-H12 84°; C2-C3-C5-C6 172°; C3-C5-O7-H17 60°; hydrogen bond O4-H···O7 2.23 Å", "energy_above_the_lowest_kcal_per_mol": 0.27}
{"conformer": "3", "shape": "C1-C2-C3-O4 115°; C2-C3-O4-H12 -44°; C2-C3-C5-C6 173°; C3-C5-O7-H17 -53°", "energy_above_the_lowest_kcal_per_mol": 0.91}
{"conformer": "4", "shape": "C1-C2-C3-O4 -7°; C2-C3-O4-H12 168°; C2-C3-C5-C6 62°; C3-C5-O7-H17 170°; hydrogen bond O4-H···O7 2.14 Å", "energy_above_the_lowest_kcal_per_mol": 1.11}
{"conformer": "5", "shape": "C1-C2-C3-O4 127°; C2-C3-O4-H12 165°; C2-C3-C5-C6 66°; C3-C5-O7-H17 172°; hydrogen bond O4-H···O7 2.12 Å", "energy_above_the_lowest_kcal_per_mol": 1.20}